**Calculated reaction energies (isolated molecules, 298.15 K, from a machine-learned potential, ±2 kJ/mol)**

{"reaction": "CCCNC[N+](=O)[O-] + ClCl (chlorine) → CC(Cl)CNC[N+](=O)[O-] + Cl (hydrogen chloride)", "type": "chlorination of a saturated carbon", "reaction_enthalpy_kj_per_mol": -130, "delta_g_kj_per_mol": -125, "log10_k": 21.9}
{"reaction": "CCCNC[N+](=O)[O-] + 3 [H][H] (hydrogen) → CCCNCN + 2 O (water)", "type": "reduction of the nitro group with hydrogen", "reaction_enthalpy_kj_per_mol": -422, "delta_g_kj_per_mol": -408, "log10_k": 71.5}
{"reaction": "CCNCBr + N (ammonia) → CCNCN + Br (hydrogen bromide)", "type": "exchange of bromine for amino", "reaction_enthalpy_kj_per_mol": 35, "delta_g_kj_per_mol": 38, "log10_k": -6.6}
{"reaction": "CCNCBr + ClCl (chlorine) → CC(Cl)NCBr + Cl (hydrogen chloride)", "type": "chlorination of a saturated carbon", "reaction_enthalpy_kj_per_mol": -132, "delta_g_kj_per_mol": -128, "log10_k": 22.5}
{"reaction": "CCNCC(C)=O + CO (methanol) → CCNCC(C)(O)OC", "type": "addition of methanol to the carbonyl group", "reaction_enthalpy_kj_per_mol": -48, "delta_g_kj_per_mol": 11, "log10_k": -2.0}
{"reaction": "CCNCC(C)=O + CN (methylamine) → CCNCC(C)=NC + O (water)", "type": "imine formation with methylamine", "reaction_enthalpy_kj_per_mol": -1, "delta_g_kj_per_mol": 4, "log10_k": -0.6}
{"reaction": "CCNCC(F)(F)F + ClCl (chlorine) → FC(F)(F)CNCCCl + Cl (hydrogen chloride)", "type": "chlorination of a saturated carbon", "reaction_enthalpy_kj_per_mol": -120, "delta_g_kj_per_mol": -117, "log10_k": 20.4}
{"reaction": "CCNCC(F)(F)F + ClCl (chlorine) → CCNC(Cl)C(F)(F)F + Cl (hydrogen chloride)", "type": "chlorination of a saturated carbon", "reaction_enthalpy_kj_per_mol": -128, "delta_g_kj_per_mol": -125, "log10_k": 22.0}
{"reaction": "CCNCC1CC1 + ClCl (chlorine) → CCNC(Cl)C1CC1 + Cl (hydrogen chloride)", "type": "chlorination of a saturated carbon", "reaction_enthalpy_kj_per_mol": -148, "delta_g_kj_per_mol": -144, "log10_k": 25.1}
{"reaction": "CCNCC1CC1 + [H][H] (hydrogen) → CCNCC(C)C", "type": "opening of the three-membered ring with hydrogen", "reaction_enthalpy_kj_per_mol": -156, "delta_g_kj_per_mol": -124, "log10_k": 21.6}
{"reaction": "CCNCCO → CCNCC=O + [H][H] (hydrogen)", "type": "loss of hydrogen from the alcohol", "reaction_enthalpy_kj_per_mol": 79, "delta_g_kj_per_mol": 42, "log10_k": -7.4}
{"reaction": "CCNCCO + ClCl (chlorine) → CCNCC(O)Cl + Cl (hydrogen chloride)", "type": "chlorination of a saturated carbon", "reaction_enthalpy_kj_per_mol": -150, "delta_g_kj_per_mol": -147, "log10_k": 25.8}
{"reaction": "CCNCCc1ccccc1 + C (methane) → CCNC + CCc1ccccc1 (ethylbenzene)", "type": "exchange of groups with methane", "reaction_enthalpy_kj_per_mol": 20, "delta_g_kj_per_mol": 9, "log10_k": -1.7}
{"reaction": "CCNCCc1ccccc1 + ClCl (chlorine) → CCNCCc1cccc(Cl)c1 + Cl (hydrogen chloride)", "type": "chlorination of the aromatic ring", "reaction_enthalpy_kj_per_mol": -128, "delta_g_kj_per_mol": -125, "log10_k": 21.9}
{"reaction": "CCNCF + ClCl (chlorine) → CC(Cl)NCF + Cl (hydrogen chloride)", "type": "chlorination of a saturated carbon", "reaction_enthalpy_kj_per_mol": -133, "delta_g_kj_per_mol": -131, "log10_k": 23.0}
{"reaction": "CCNCF + ClCl (chlorine) → FCNCCCl + Cl (hydrogen chloride)", "type": "chlorination of a saturated carbon", "reaction_enthalpy_kj_per_mol": -120, "delta_g_kj_per_mol": -117, "log10_k": 20.5}